Vibrations, calculated (gas phase, harmonic):

CS(=O)(=O)COC(=O)[C@@H](O)C#N, C5H7NO5S

Frequencies (harmonic, cm-1): 42, 46, 61, 97, 129, 188, 205, 216, 246, 263, 303, 323, 352, 380, 436, 454, 479, 531, 598, 627, 699, 771, 796, 895, 950, 972, 980, 1014, 1051, 1152, 1180, 1226, 1270, 1299, 1339, 1351, 1362, 1396, 1439, 1455, 1462, 1464, 1836, 2293, 3055, 3060, 3095, 3166, 3177, 3180, 3746
Zero-point energy: 347.6 kJ/mol
Entropy at 298.15 K (vibrations below 60 cm^-1 counted as 60): 471.3 J/(mol K)
Rotational constants (GHz): 1.520, 0.571, 0.485

CS(=O)(=O)COC(=O)[C@@H](O)C(N)=O, C5H9NO6S

Frequencies (harmonic, cm-1): 33, 54, 72, 102, 104, 148, 205, 222, 244, 273, 317, 320, 333, 354, 380, 440, 456, 475, 513, 535, 576, 592, 674, 692, 704, 782, 799, 925, 934, 964, 990, 1018, 1052, 1102, 1150, 1177, 1225, 1262, 1288, 1320, 1337, 1363, 1387, 1393, 1437, 1455, 1463, 1472, 1603, 1774, 1805, 3051, 3078, 3094, 3161, 3170, 3177, 3605, 3712, 3747
Zero-point energy: 425.2 kJ/mol
Entropy at 298.15 K (vibrations below 60 cm^-1 counted as 60): 486.6 J/(mol K)
Rotational constants (GHz): 1.277, 0.502, 0.432

CS(=O)(=O)COC(=O)[C@@H](O)CO, C5H10O6S

Frequencies (harmonic, cm-1): 53, 60, 91, 112, 152, 181, 200, 207, 248, 267, 299, 334, 340, 368, 405, 461, 487, 549, 556, 572, 662, 715, 754, 809, 862, 914, 964, 985, 1004, 1019, 1067, 1104, 1145, 1166, 1210, 1231, 1277, 1281, 1333, 1356, 1365, 1379, 1402, 1430, 1443, 1457, 1462, 1471, 1498, 1818, 3060, 3065, 3087, 3092, 3124, 3168, 3175, 3193, 3762, 3790
Zero-point energy: 442.9 kJ/mol
Entropy at 298.15 K (vibrations below 60 cm^-1 counted as 60): 470.0 J/(mol K)
Rotational constants (GHz): 1.611, 0.540, 0.506

CS(=O)(=O)COC(=O)[C@@H](O)Cc1ccccc1, C11H14O5S

Frequencies (harmonic, cm-1): 23, 40, 57, 62, 70, 97, 117, 164, 206, 223, 232, 249, 299, 305, 331, 352, 358, 372, 401, 411, 455, 483, 502, 542, 609, 628, 686, 708, 713, 744, 756, 795, 838, 850, 861, 926, 954, 971, 988, 992, 1006, 1017, 1019, 1034, 1051, 1072, 1109, 1125, 1173, 1176, 1194, 1204, 1217, 1231, 1269, 1282, 1325, 1336, 1350, 1356, 1358, 1388, 1390, 1447, 1456, 1461, 1466, 1484, 1492, 1535, 1630, 1653, 1810, 3046, 3059, 3082, 3089, 3100, 3167, 3168, 3170, 3174, 3181, 3190, 3198, 3206, 3772
Zero-point energy: 640.5 kJ/mol
Entropy at 298.15 K (vibrations below 60 cm^-1 counted as 60): 548.0 J/(mol K)
Rotational constants (GHz): 0.487, 0.436, 0.269

CS(=O)(=O)COC(=O)[C@@H](O)F, C4H7FO5S

Frequencies (harmonic, cm-1): 34, 45, 59, 70, 181, 189, 206, 241, 292, 335, 352, 361, 454, 462, 487, 522, 592, 679, 714, 786, 803, 906, 960, 973, 1014, 1028, 1062, 1180, 1191, 1232, 1279, 1333, 1349, 1359, 1382, 1397, 1452, 1463, 1465, 1493, 1829, 3064, 3091, 3134, 3169, 3171, 3179, 3751
Zero-point energy: 333.6 kJ/mol
Entropy at 298.15 K (vibrations below 60 cm^-1 counted as 60): 454.5 J/(mol K)
Rotational constants (GHz): 2.250, 0.480, 0.462

CS(=O)(=O)COC(=O)C(O)O, C4H8O6S

Frequencies (harmonic, cm-1): 48, 57, 83, 104, 177, 201, 229, 265, 293, 317, 347, 356, 385, 447, 469, 475, 535, 585, 669, 700, 781, 792, 898, 959, 979, 1015, 1045, 1078, 1146, 1170, 1223, 1264, 1288, 1312, 1333, 1357, 1385, 1432, 1453, 1464, 1467, 1498, 1820, 3060, 3093, 3117, 3168, 3175, 3178, 3762, 3764
Zero-point energy: 366.1 kJ/mol
Entropy at 298.15 K (vibrations below 60 cm^-1 counted as 60): 450.3 J/(mol K)
Rotational constants (GHz): 2.006, 0.630, 0.579